# Bonds broken and formed (calculated, gas phase, 298.15 K, bond dissociation enthalpies in kJ/mol, machine-learned potential, ±3 kJ/mol)

O=C(NCO)c1cccc(Cc2ccccc2)c1 + [H][H] → CO + NC(=O)c1cccc(Cc2ccccc2)c1: ΔH -23 kJ/mol
  broken: C-N in O=C(NCO)c1cccc(Cc2ccccc2)c1 407, H-H in [H][H] 435
  formed: C-H in CO 402, N-H in NC(=O)c1cccc(Cc2ccccc2)c1 463

O=C(NCO)c1cccc(O)c1 + F → O=C(NCF)c1cccc(O)c1 + O: ΔH 8 kJ/mol
  broken: C-O in O=C(NCO)c1cccc(O)c1 388, F-H in F 570
  formed: C-F in O=C(NCF)c1cccc(O)c1 454, O-H in O 496